Reaction enthalpies from bond strengths, computed (gas phase, 298.15 K, bond dissociation enthalpies in kcal/mol, from a machine-learned potential, ±0.5 kcal/mol)

O=[N+]([O-])COCBr + S (hydrogen sulfide) -> SCOCBr + O=[NH+][O-]: ΔH 4.9 kcal/mol
  broken: C-N in O=[N+]([O-])COCBr 58.5, S-H in S (hydrogen sulfide) 90.9
  formed: C-S in SCOCBr 74.1, N-H in O=[NH+][O-] 70.4

O=[N+]([O-])COCCO + OO (hydrogen peroxide) -> O=[N+]([O-])COO + OCCO (ethylene glycol): ΔH -3.1 kcal/mol
  broken: O-C in O=[N+]([O-])COCCO 88.9, O-O in OO (hydrogen peroxide) 50.1
  formed: O-O in O=[N+]([O-])COO 46.4, C-O in OCCO (ethylene glycol) 95.7